Calculated conformers of C#Cc1cccnc1/C=N\c1nncn1C(F)F (gas phase, atoms numbered as in the SMILES, hydrogens last, machine-learned potential, ±0.4 kJ/mol):

| conformer | shape | ΔE (kJ/mol) |
| --- | --- | --- |
| 1 | N7-C8-C9-N10 134°; C9-N10-C11-N12 -37°; C14-N15-C16-F17 70° | 0.00 |
| 2 | N7-C8-C9-N10 -39°; C9-N10-C11-N12 -55°; C14-N15-C16-F17 -51° | 5.34 |